Torsional profiles, computed (gas phase, the rest relaxed at each angle, atoms numbered as in the SMILES, hydrogens last, ±0.4 kJ/mol):

FC[C@@H]1C=CCC1:

F1-C2-C3-C4 angle (degrees): torsional energy (kJ/mol)
- 0: 20
- 30: 10
- 60: 2
- 90: 12
- 120: 21
- 150: 9
- 180: 0
- 210: 8
- 240: 15
- 270: 5
- 300: 0
- 330: 11

N#CC/C=C/P:

C2-C3-C4-C5 angle (degrees): torsional energy (kJ/mol)
- 0: 0
- 30: 4
- 60: 11
- 90: 8
- 120: 4
- 150: 6
- 180: 10
- 210: 6
- 240: 4
- 270: 8
- 300: 11
- 330: 4

Sc1cccc(Cl)c1:

H9-S1-C2-C3 angle (degrees): torsional energy (kJ/mol)
- 0: 0
- 30: 1
- 60: 3
- 90: 4
- 120: 3
- 150: 1
- 180: 0
- 210: 1
- 240: 3
- 270: 4
- 300: 3
- 330: 1

C[C@@H](F)CCl:

C1-C2-C4-Cl5 angle (degrees): torsional energy (kJ/mol)
- 0: 19
- 30: 12
- 60: 0
- 90: 4
- 120: 14
- 150: 8
- 180: 3
- 210: 16
- 240: 30
- 270: 17
- 300: 3
- 330: 9

C=C(C)[C@@H](C)CC:

C2-C4-C6-C7 angle (degrees): torsional energy (kJ/mol)
- 0: 25
- 30: 9
- 60: 0
- 90: 7
- 120: 14
- 150: 6
- 180: 4
- 210: 15
- 240: 22
- 270: 14
- 300: 10
- 330: 19

CS(=O)(=O)[C@@H]1CO1:

C1-S2-C5-C6 angle (degrees): torsional energy (kJ/mol)
- 0: 16
- 30: 10
- 60: 12
- 90: 9
- 120: 1
- 150: 3
- 180: 15
- 210: 24
- 240: 17
- 270: 13
- 300: 19
- 330: 24